**Isomers (computed, gas phase, 298.15 K)**

**C5H11NO2Si (±1.7 kJ/mol)**

isomer: enthalpy above the lowest of these (kJ/mol)
C=CCO[SiH2]NC(C)=O: 0.0
NC(=O)CO[SiH2]C1CC1: 92.7

**C8H6N2O3 (±1 kJ/mol)**

N#C/C=N\OC(=O)Cc1ccco1: 0.0
N#C/C=N/OC(=O)Cc1ccco1: 2.1

**C10H8N2OS (±3 kJ/mol)**

O=C(Nc1nccs1)c1ccccc1: 0.0
O=C(Nc1ccns1)c1ccccc1: 24.9
CC(=O)c1ncc2c(c1C#N)SCC2: 65.6

**C10H14O2 (±0.9 kJ/mol)**

C#CC[C@H]1C(=O)OC[C@@H]1C(C)C: 0.0
C#CC[C@H]1C(=O)OC[C@H]1C(C)C: 3.2